Effects of one substituent (computed, gas phase, 298.15 K, ±0.6 kcal/mol)

Bond dissociation enthalpy

| substituent | molecule | product | bond dissociation enthalpy (kcal/mol) |
| --- | --- | --- | --- |
| 2-thienyl | N#CC(N)(Cc1cccs1)Oc1ccccc1 | N#C[C](N)Oc1ccccc1 + [CH2]c1cccs1 | 64.6 |
| amino | N#CC(N)(CN)Oc1ccccc1 | N#C[C](N)Oc1ccccc1 + [CH2]N | 73.7 |
| fluoro | N#CC(N)(CF)Oc1ccccc1 | N#C[C](N)Oc1ccccc1 + [CH2]F | 78.0 |
| chloro | N#CC(N)(CCl)Oc1ccccc1 | N#C[C](N)Oc1ccccc1 + [CH2]Cl | 75.1 |
| acetoxy | CC(=O)OCC(N)(C#N)Oc1ccccc1 | [CH2]OC(C)=O + N#C[C](N)Oc1ccccc1 | 76.3 |
| H | CC(N)(C#N)Oc1ccccc1 | [CH3] + N#C[C](N)Oc1ccccc1 | 78.4 |

| substituent | molecule | product | bond dissociation enthalpy (kcal/mol) |
| --- | --- | --- | --- |
| acetamido | CC(=O)NCC(N)CO | CC(=O)NC[C](N)CO + [H] | 92.6 |
| trifluoromethyl | NC(CO)CC(F)(F)F | N[C](CO)CC(F)(F)F + [H] | 91.4 |
| chloro | NC(CO)CCl | N[C](CO)CCl + [H] | 90.0 |
| nitro | NC(CO)C[N+](=O)[O-] | N[C](CO)C[N+](=O)[O-] + [H] | 90.6 |
| H | CC(N)CO | C[C](N)CO + [H] | 92.8 |
| ethyl | CCCC(N)CO | CCC[C](N)CO + [H] | 92.0 |
| hydroxymethyl | NC(CO)CCO | N[C](CO)CCO + [H] | 90.6 |
| methoxy | COCC(N)CO | COC[C](N)CO + [H] | 92.8 |

Deprotonation enthalpy

| substituent | molecule | product | deprotonation enthalpy (kcal/mol) |
| --- | --- | --- | --- |
| methoxycarbonyl | COC(=O)CNc1cccc(OC)c1 | COC(=O)[CH-]Nc1cccc(OC)c1 | 362.1 |
| methylsulfonyl | COc1cccc(NCS(C)(=O)=O)c1 | COc1cccc(N[CH-]S(C)(=O)=O)c1 | 360.7 |
| cyano | COc1cccc(NCC#N)c1 | COc1cccc(N[CH-]C#N)c1 | 361.1 |
| formyl | COc1cccc(NCC=O)c1 | COc1cccc(N[CH-]C=O)c1 | 351.5 |
| acetyl | COc1cccc(NCC(C)=O)c1 | COc1cccc(N[CH-]C(C)=O)c1 | 354.6 |
| carboxy | COc1cccc(NCC(=O)O)c1 | COc1cccc(N[CH-]C(=O)O)c1 | 358.9 |
| carbamoyl | COc1cccc(NCC(N)=O)c1 | COc1cccc(N[CH-]C(N)=O)c1 | 365.2 |
| nitro | COc1cccc(NC[N+](=O)[O-])c1 | COc1cccc(N[CH-][N+](=O)[O-])c1 | 347.6 |